Electron affinities of radicals (calculated, isolated molecules, 298.15 K, machine-learned potential, ±3 kJ/mol):

radical	anion	electron affinity (kJ/mol)
CC(=O)NCOc1cccc(C[NH])c1	CC(=O)NCOc1cccc(C[NH-])c1	119
CC(=O)[CH]Oc1cccc(OC(C)=O)c1	CC(=O)[CH-]Oc1cccc(OC(C)=O)c1	186
[CH2]C(=O)NCOc1cccc(C)c1	[CH2-]C(=O)NCOc1cccc(C)c1	189
[CH2]C(=O)Nc1cccc(OCNC(C)=O)c1	[CH2-]C(=O)Nc1cccc(OCNC(C)=O)c1	190
CC(=O)[CH]Oc1cccc(S)c1	CC(=O)[CH-]Oc1cccc(S)c1	192
[CH2]C(=O)NCOc1cccc(C(=O)O)c1	[CH2-]C(=O)NCOc1cccc(C(=O)O)c1	194
[CH2]C(=O)NCOc1cccc(C(C)C)c1	[CH2-]C(=O)NCOc1cccc(C(C)C)c1	200
[CH2]C(=O)NCOc1cccc(C2CC2)c1	[CH2-]C(=O)NCOc1cccc(C2CC2)c1	201
[CH2]C(=O)NCOc1cccc(CN)c1	[CH2-]C(=O)NCOc1cccc(CN)c1	213
[CH2]C(=O)COc1cccc(OC(C)=O)c1	[CH2-]C(=O)COc1cccc(OC(C)=O)c1	217
[CH2]C(=O)NCOc1cccc(NC(C)=O)c1	[CH2-]C(=O)NCOc1cccc(NC(C)=O)c1	218
[CH2]C(=O)NCOc1cccc(CO)c1	[CH2-]C(=O)NCOc1cccc(CO)c1	218
[CH2]C(=O)c1cccc(OCNC(C)=O)c1	[CH2-]C(=O)c1cccc(OCNC(C)=O)c1	220
[CH2]C(=O)NCOc1cccc(C(C)=O)c1	[CH2-]C(=O)NCOc1cccc(C(C)=O)c1	221
[CH2]C(=O)NCOc1cccc(C#N)c1	[CH2-]C(=O)NCOc1cccc(C#N)c1	221
CC(=O)[CH]Oc1cccc([N+](=O)[O-])c1	CC(=O)[CH-]Oc1cccc([N+](=O)[O-])c1	222
[CH2]C(=O)COc1cccc(S)c1	[CH2-]C(=O)COc1cccc(S)c1	224
[CH2]C(=O)Oc1cccc(OCC(C)=O)c1	[CH2-]C(=O)Oc1cccc(OCC(C)=O)c1	224
CC(=O)NCOc1cccc(C[O])c1	CC(=O)NCOc1cccc(C[O-])c1	228
[CH2]C(=O)COc1cccc([N+](=O)[O-])c1	[CH2-]C(=O)COc1cccc([N+](=O)[O-])c1	244
CC(=O)COc1cccc([S])c1	CC(=O)COc1cccc([S-])c1	249
CC(=O)[N]c1cccc(OCNC(C)=O)c1	CC(=O)[N-]c1cccc(OCNC(C)=O)c1	297
CC(=O)[N]COc1cccc(C)c1	CC(=O)[N-]COc1cccc(C)c1	303
CC(=O)[N]COc1cccc(C(C)C)c1	CC(=O)[N-]COc1cccc(C(C)C)c1	312
CC(=O)[N]COc1cccc(C2CC2)c1	CC(=O)[N-]COc1cccc(C2CC2)c1	315
CC(=O)[N]COc1cccc(C(=O)O)c1	CC(=O)[N-]COc1cccc(C(=O)O)c1	323
CC(=O)[N]COc1cccc(CN)c1	CC(=O)[N-]COc1cccc(CN)c1	326
CC(=O)[N]COc1cccc(NC(C)=O)c1	CC(=O)[N-]COc1cccc(NC(C)=O)c1	327
CC(=O)[N]COc1cccc(C(C)=O)c1	CC(=O)[N-]COc1cccc(C(C)=O)c1	334
CC(=O)[N]COc1cccc(CO)c1	CC(=O)[N-]COc1cccc(CO)c1	336
CC(=O)[N]COc1cccc(C#N)c1	CC(=O)[N-]COc1cccc(C#N)c1	340
CC(=O)NCOc1cccc(C([O])=O)c1	CC(=O)NCOc1cccc(C(=O)[O-])c1	369